Conformers of CS(=O)(=O)CSc1sccc1C(F)F (calculated, isolated molecules, atoms numbered as in the SMILES, hydrogens last, ±0.1 kcal/mol)

conformer: shape | ΔE (kcal/mol)
1: C1-S2-C5-S6 62°; S2-C5-S6-C7 85°; C5-S6-C7-S8 76°; C10-C11-C12-F13 -6° | 0.00
2: C1-S2-C5-S6 88°; S2-C5-S6-C7 -65°; C5-S6-C7-S8 -74°; C10-C11-C12-F13 -81° | 0.15
3: C1-S2-C5-S6 -56°; S2-C5-S6-C7 -81°; C5-S6-C7-S8 -84°; C10-C11-C12-F13 -34° | 0.23
4: C1-S2-C5-S6 -61°; S2-C5-S6-C7 -85°; C5-S6-C7-S8 101°; C10-C11-C12-F13 -101° | 0.42